Reaction thermochemistry, computed (gas phase, 298.15 K, from a machine-learned potential, ±3 kJ/mol)

{"reaction": "CC(=O)ON1CCC(S(C)(=O)=O)C1 + chlorine (ClCl) → CC(=O)ON1CCC(S(C)(=O)=O)C1Cl + hydrogen chloride (Cl)", "heat_of_reaction_kj_per_mol": -120}
{"reaction": "CC(=O)ON1CCC(S(C)(=O)=O)C1 + methane (C) → ethane (CC) + CS(=O)(=O)C1CCN(OC=O)C1", "heat_of_reaction_kj_per_mol": 40}
{"reaction": "CC(=O)ON1CCC(S(C)(=O)=O)C1 + chlorine (ClCl) → CC(=O)ON1CC(S(C)(=O)=O)CC1Cl + hydrogen chloride (Cl)", "heat_of_reaction_kj_per_mol": -134}
{"reaction": "COCN=CCCO + methane (C) → C=NCOC + 1-propanol (CCCO)", "heat_of_reaction_kj_per_mol": 47}
{"reaction": "COCN=CCCO + methane (C) → CCC=NCOC + methanol (CO)", "heat_of_reaction_kj_per_mol": 35}
{"reaction": "COCN=CCCO + chlorine (ClCl) → OCCC=NCOCCl + hydrogen chloride (Cl)", "heat_of_reaction_kj_per_mol": -121}
{"reaction": "COCN=CCCO → COCN=CCC=O + hydrogen ([H][H])", "heat_of_reaction_kj_per_mol": 89}
{"reaction": "COCN=CCCO → C=CC=NCOC + water (O)", "heat_of_reaction_kj_per_mol": 35}
{"reaction": "COCN=CCCO + hydrogen ([H][H]) → COCNCCCO", "heat_of_reaction_kj_per_mol": -87}
{"reaction": "COCN=CCCO + chlorine (ClCl) → COC(Cl)N=CCCO + hydrogen chloride (Cl)", "heat_of_reaction_kj_per_mol": -136}
{"reaction": "O=Cc1cccc(C(=O)CC(=O)O)c1 + nitric acid (O[N+](=O)[O-]) → O=Cc1ccc([N+](=O)[O-])c(C(=O)CC(=O)O)c1 + water (O)", "heat_of_reaction_kj_per_mol": -101}
{"reaction": "O=Cc1cccc(C(=O)CC(=O)O)c1 → CC(=O)c1cccc(C=O)c1 + carbon dioxide (O=C=O)", "heat_of_reaction_kj_per_mol": -43}
{"reaction": "O=Cc1cccc(C(=O)CC(=O)O)c1 + methane (C) → formaldehyde (C=O) + Cc1cccc(C(=O)CC(=O)O)c1", "heat_of_reaction_kj_per_mol": 46}
{"reaction": "O=Cc1cccc(C(=O)CC(=O)O)c1 + water (O) → O=C(O)CC(=O)c1cccc(C(O)O)c1", "heat_of_reaction_kj_per_mol": -19}
{"reaction": "O=Cc1cccc(C(=O)CC(=O)O)c1 + chlorine (ClCl) → O=Cc1cc(Cl)cc(C(=O)CC(=O)O)c1 + hydrogen chloride (Cl)", "heat_of_reaction_kj_per_mol": -117}
{"reaction": "O=Cc1cccc(C(=O)CC(=O)O)c1 + hydroxylamine (NO) → O=C(O)CC(=O)c1cccc(C=NO)c1 + water (O)", "heat_of_reaction_kj_per_mol": -56}
{"reaction": "O=Cc1cccc(C(=O)CC(=O)O)c1 + hydrogen peroxide (OO) → O=C(O)CC(=O)c1cccc(C(=O)O)c1 + water (O)", "heat_of_reaction_kj_per_mol": -366}
{"reaction": "O=Cc1cccc(C(=O)CC(=O)O)c1 + methylamine (CN) → CNC(=O)CC(=O)c1cccc(C=O)c1 + water (O)", "heat_of_reaction_kj_per_mol": -41}
{"reaction": "CP(C)C1(C)CCC1 + chlorine (ClCl) → CP(C)C1(CCl)CCC1 + hydrogen chloride (Cl)", "heat_of_reaction_kj_per_mol": -121}
{"reaction": "CP(C)C1(C)CCC1 + chlorine (ClCl) → CP(C)C1(C)CCC1Cl + hydrogen chloride (Cl)", "heat_of_reaction_kj_per_mol": -134}
{"reaction": "CP(C)C1(C)CCC1 + hydrogen ([H][H]) → CCCC(C)P(C)C", "heat_of_reaction_kj_per_mol": -136}
{"reaction": "CP(C)C1(C)CCC1 + hydrogen ([H][H]) → CCC(C)(C)P(C)C", "heat_of_reaction_kj_per_mol": -136}
{"reaction": "CC1=CC2C=CCC1C2 + water (O) → CC1C2CC=CC(C2)C1O", "heat_of_reaction_kj_per_mol": -49}
{"reaction": "CC1=CC2C=CCC1C2 + hydrogen chloride (Cl) → CC1=CC2CC1CCC2Cl", "heat_of_reaction_kj_per_mol": -73}
{"reaction": "CC1=CC2C=CCC1C2 + hydrogen ([H][H]) → CC1=CC2CCCC1C2", "heat_of_reaction_kj_per_mol": -121}
{"reaction": "CC1=CC2C=CCC1C2 + hydrogen bromide (Br) → CC1(Br)CC2C=CCC1C2", "heat_of_reaction_kj_per_mol": -79}
{"reaction": "CC1=CC2C=CCC1C2 + bromine (BrBr) → CC1(Br)C2CC=CC(C2)C1Br", "heat_of_reaction_kj_per_mol": -124}
{"reaction": "CC1=CC2C=CCC1C2 + hydrogen bromide (Br) → CC1=CC2CC1CCC2Br", "heat_of_reaction_kj_per_mol": -82}
{"reaction": "CC1=CC2C=CCC1C2 + chlorine (ClCl) → CC1=CC2C=CCC1(Cl)C2 + hydrogen chloride (Cl)", "heat_of_reaction_kj_per_mol": -142}
{"reaction": "CC1=CC2C=CCC1C2 + hydrogen ([H][H]) → CC1CC2C=CCC1C2", "heat_of_reaction_kj_per_mol": -123}
{"reaction": "COC(=O)c1ccccc1C1CC1 + hydrogen ([H][H]) → COC(=O)c1ccccc1C(C)C", "heat_of_reaction_kj_per_mol": -153}
{"reaction": "COC(=O)c1ccccc1C1CC1 + chlorine (ClCl) → COC(=O)c1c(Cl)cccc1C1CC1 + hydrogen chloride (Cl)", "heat_of_reaction_kj_per_mol": -112}
{"reaction": "COC(=O)c1ccccc1C1CC1 + hydrogen ([H][H]) → CCCc1ccccc1C(=O)OC", "heat_of_reaction_kj_per_mol": -155}
{"reaction": "COC(=O)c1ccccc1C1CC1 + chlorine (ClCl) → O=C(OCCl)c1ccccc1C1CC1 + hydrogen chloride (Cl)", "heat_of_reaction_kj_per_mol": -113}
{"reaction": "COC(=O)c1ccccc1C1CC1 + nitric acid (O[N+](=O)[O-]) → COC(=O)c1cc([N+](=O)[O-])ccc1C1CC1 + water (O)", "heat_of_reaction_kj_per_mol": -126}
{"reaction": "COC(=O)c1ccccc1C1CC1 + chlorine (ClCl) → COC(=O)c1ccccc1C1CC1Cl + hydrogen chloride (Cl)", "heat_of_reaction_kj_per_mol": -121}
{"reaction": "COC(=O)c1ccccc1C1CC1 + chlorine (ClCl) → COC(=O)c1cccc(Cl)c1C1CC1 + hydrogen chloride (Cl)", "heat_of_reaction_kj_per_mol": -116}
{"reaction": "COC(=O)c1ccccc1C1CC1 + methane (C) → methyl formate (COC=O) + Cc1ccccc1C1CC1", "heat_of_reaction_kj_per_mol": 31}
{"reaction": "2-phosphonopyridine (O=P(O)(O)c1ccccn1) + nitric acid (O[N+](=O)[O-]) → O=[N+]([O-])c1cccc(P(=O)(O)O)n1 + water (O)", "heat_of_reaction_kj_per_mol": -113}
{"reaction": "2-phosphonopyridine (O=P(O)(O)c1ccccn1) + chlorine (ClCl) → O=P(O)(O)c1ncccc1Cl + hydrogen chloride (Cl)", "heat_of_reaction_kj_per_mol": -112}
{"reaction": "2-phosphonopyridine (O=P(O)(O)c1ccccn1) + chlorine (ClCl) → O=P(O)(O)c1cc(Cl)ccn1 + hydrogen chloride (Cl)", "heat_of_reaction_kj_per_mol": -119}
{"reaction": "2-phosphonopyridine (O=P(O)(O)c1ccccn1) + nitric acid (O[N+](=O)[O-]) → O=[N+]([O-])c1ccc(P(=O)(O)O)nc1 + water (O)", "heat_of_reaction_kj_per_mol": -109}